Isomers of C18H33N3, computed (isolated molecules, 298.15 K, ±0.04 eV):

{"isomer": "CC(C)(C)N1CCC[C@@]2(NC[C@@]34C[C@@H]3C[C@@H]4N)CCC[C@@H]12", "relative_enthalpy_ev": 0.605}
{"isomer": "C(=C/[C@@H]1C[C@@H]2CCCCCC[C@H]2CN1)/[C@@H]1CCCNCN1", "relative_enthalpy_ev": 0.000}